**Calculated electron affinities of radicals (isolated molecules, 298.15 K, ±2 kJ/mol)**

radical                   anion                      electron affinity (kJ/mol)
CC(CC[NH])CCc1ccccc1      CC(CC[NH-])CCc1ccccc1      103.2
CC(=O)NCC([NH])CNC(C)=O   CC(=O)NCC([NH-])CNC(C)=O   173.7
O=CCO[CH]C(=O)O           O=CCO[CH-]C(=O)O           175.7
[CH2]C(=O)NCC(N)CNC(C)=O  [CH2-]C(=O)NCC(N)CNC(C)=O  224.5
CC(=O)[N]CC(N)CNC(C)=O    CC(=O)[N-]CC(N)CNC(C)=O    326.3
[O]C(=O)COCC=O            O=CCOCC(=O)[O-]            387.3